Computed tautomers (gas phase, 298.15 K, ±2 kJ/mol)

tautomer A         tautomer B         ΔH (A to B) (kJ/mol)  ΔG (A to B) (kJ/mol)
COC(=O)C1CNCCC1CN  COC(O)=C1CNCCC1CN  113                   111